Vibrations (calculated, isolated molecules, harmonic)

**O=C[C@H]1CC[C@H]1Br, C5H7BrO**

Vibrational wavenumbers, cm⁻¹: 72, 109, 197, 278, 288, 353, 542, 652, 735, 783, 871, 897, 944, 968, 1018, 1066, 1082, 1116, 1191, 1232, 1253, 1261, 1263, 1292, 1364, 1416, 1479, 1500, 1773, 2964, 3076, 3088, 3091, 3132, 3150, 3162
Zero-point energy: 69.6 kcal/mol
Entropy at 298.15 K (vibrations below 60 cm^-1 counted as 60): 361.1 J/(mol K)
Rotational constants (GHz): 3.043, 1.192, 0.973

**O=C[C@H]1CC[C@@H]1C1CCC1, C9H14O**

Vibrational wavenumbers, cm⁻¹: 50, 71, 83, 126, 154, 219, 258, 331, 355, 427, 567, 644, 691, 772, 782, 802, 872, 911, 927, 934, 938, 958, 962, 992, 1004, 1030, 1067, 1090, 1141, 1148, 1179, 1204, 1223, 1226, 1246, 1258, 1262, 1264, 1269, 1276, 1282, 1291, 1326, 1376, 1414, 1422, 1482, 1490, 1490, 1510, 1517, 1770, 2910, 3024, 3036, 3048, 3050, 3055, 3058, 3069, 3082, 3110, 3116, 3121, 3133, 3143
Zero-point energy: 133.0 kcal/mol
Entropy at 298.15 K (vibrations below 60 cm^-1 counted as 60): 415.7 J/(mol K)
Rotational constants (GHz): 2.367, 0.824, 0.659